Conformers (computed, gas phase, atoms numbered as in the SMILES, hydrogens last, ±0.4 kJ/mol)

**O=C(CCCl)O/N=C\c1ccc(C(F)(F)F)cc1**

{"conformer": "1", "shape": "O1-C2-C3-C4 12°; C2-C3-C4-Cl5 74°; O1-C2-O6-N7 175°; C2-O6-N7-C8 177°; N7-C8-C9-C10 -176°", "relative_energy_kj_per_mol": 0.0}
{"conformer": "2", "shape": "O1-C2-C3-C4 11°; C2-C3-C4-Cl5 75°; O1-C2-O6-N7 177°; C2-O6-N7-C8 -179°; N7-C8-C9-C10 -4°", "relative_energy_kj_per_mol": 0.0}
{"conformer": "3", "shape": "O1-C2-C3-C4 -145°; C2-C3-C4-Cl5 62°; O1-C2-O6-N7 -7°; C2-O6-N7-C8 170°; N7-C8-C9-C10 -37°", "relative_energy_kj_per_mol": 1.2}
{"conformer": "4", "shape": "O1-C2-C3-C4 0°; C2-C3-C4-Cl5 -180°; O1-C2-O6-N7 1°; C2-O6-N7-C8 -177°; N7-C8-C9-C10 -10°", "relative_energy_kj_per_mol": 1.5}
{"conformer": "5", "shape": "O1-C2-C3-C4 -37°; C2-C3-C4-Cl5 -70°; O1-C2-O6-N7 -5°; C2-O6-N7-C8 177°; N7-C8-C9-C10 160°", "relative_energy_kj_per_mol": 2.1}

**CSC/C(O)=C/F**

{"conformer": "1", "shape": "C1-S2-C3-C4 -68°; S2-C3-C4-O5 -69°; C3-C4-O5-H13 178°", "relative_energy_kj_per_mol": 0.0}
{"conformer": "2", "shape": "C1-S2-C3-C4 79°; S2-C3-C4-O5 -68°; C3-C4-O5-H13 179°", "relative_energy_kj_per_mol": 1.2}
{"conformer": "3", "shape": "C1-S2-C3-C4 -173°; S2-C3-C4-O5 72°; C3-C4-O5-H13 -179°", "relative_energy_kj_per_mol": 6.6}
{"conformer": "4", "shape": "C1-S2-C3-C4 -180°; S2-C3-C4-O5 -180°; C3-C4-O5-H13 -180°", "relative_energy_kj_per_mol": 7.8}
{"conformer": "5", "shape": "C1-S2-C3-C4 153°; S2-C3-C4-O5 -57°; C3-C4-O5-H13 26°", "relative_energy_kj_per_mol": 11.3}